**Conformers of CNc1nc(OC)cc([C@@H](C)CCC(N)=O)n1, computed (isolated molecules, atoms numbered as in the SMILES, hydrogens last, from a machine-learned potential, ±0.4 kJ/mol)**

conformer  shape                                                                                            ΔE (kJ/mol)
1          C1-N2-C3-N4 -175°; N4-C5-O6-C7 1°; C8-C9-C10-C11 118°; C9-C10-C12-C13 58°; C10-C12-C13-C14 62°   0.0
2          C1-N2-C3-N4 175°; N4-C5-O6-C7 1°; C8-C9-C10-C11 114°; C9-C10-C12-C13 53°; C10-C12-C13-C14 -90°   0.9
3          C1-N2-C3-N4 -171°; N4-C5-O6-C7 -1°; C8-C9-C10-C11 123°; C9-C10-C12-C13 63°; C10-C12-C13-C14 65°  5.9
4          C1-N2-C3-N4 -11°; N4-C5-O6-C7 0°; C8-C9-C10-C11 115°; C9-C10-C12-C13 59°; C10-C12-C13-C14 174°   6.7
5          C1-N2-C3-N4 -176°; N4-C5-O6-C7 1°; C8-C9-C10-C11 -6°; C9-C10-C12-C13 -77°; C10-C12-C13-C14 61°   10.1